## Calculated bond dissociation enthalpies of N#CC(N)CC(N)=O (isolated molecules, 298.15 K, ±0.02 eV)

bond: radicals formed | bond dissociation enthalpy (eV)
N-H: N#CC(N)CC([NH])=O + [H] | 4.925
C-C: [C]#N + N[CH]CC(N)=O | 4.806
N-H: N#CC([NH])CC(N)=O + [H] | 4.465
C-N: N#CC(N)C[C]=O + [NH2] | 4.365
C-H: N#CC(N)[CH]C(N)=O + [H] | 4.245
C-C: [CH2]C(N)C#N + N[C]=O | 3.873
C-H: N#C[C](N)CC(N)=O + [H] | 3.528
C-N: N#C[CH]CC(N)=O + [NH2] | 3.419
C-C: N#C[CH]N + [CH2]C(N)=O | 3.101